# Heats of reaction, calculated (isolated molecules, 298.15 K, ±0.6 kcal/mol)

reaction	type	ΔH (kcal/mol)	ΔG (kcal/mol)
COC1(F)CC1F + [H][H] (hydrogen) ⇌ COC(C)(F)CF	opening of the three-membered ring with hydrogen	-47.0	-39.0
COC1(F)CC1F + ClCl (chlorine) ⇌ COC1(F)CC1(F)Cl + Cl (hydrogen chloride)	chlorination of a saturated carbon	-27.0	-26.4
COC1(F)CCNCC1 + ClCl (chlorine) ⇌ COC1(F)CCNCC1Cl + Cl (hydrogen chloride)	chlorination of a saturated carbon	-29.7	-28.9
COC1(F)CCNCC1 + ClCl (chlorine) ⇌ COC1(F)CCNC(Cl)C1 + Cl (hydrogen chloride)	chlorination of a saturated carbon	-33.6	-33.1